## Geometry of NC(=O)C[C@@H]1NCCC[C@@H]1F, C7H13FN2O, calculated (gas phase, Å, at the energy minimum)

24
NC(=O)C[C@@H]1NCCC[C@@H]1F C7H13FN2O
C 1.605 1.897 0.910
H -2.947 -3.528 -0.515
H 0.716 1.082 2.719
C 1.271 1.984 -0.576
H 0.213 -1.955 -0.946
H 2.509 1.298 1.040
N -2.069 -3.118 -0.772
H -1.087 0.765 -0.542
C -0.586 -1.228 -1.102
H 2.114 2.381 -1.140
F 1.108 -0.974 1.188
C -0.229 0.095 -0.448
H 1.813 2.890 1.310
O -2.764 -1.084 -0.094
H -1.360 -3.687 -1.191
H 1.685 0.068 -1.100
C 0.046 -0.062 1.042
C -1.903 -1.781 -0.599
H -0.678 -1.068 -2.178
C 0.454 1.251 1.675
H -0.421 1.906 1.659
H -0.813 -0.500 1.549
H 0.431 2.668 -0.726
N 0.892 0.699 -1.161

Rotational constants (GHz): 2.181, 0.664, 0.627